Computed geometry and vibrations of C=CO[C@H](/C=C/C(C)=O)c1ccncc1, C12H13NO2 (isolated molecules, Å, at the energy minimum)

Frequencies (harmonic, cm-1): 30, 31, 49, 72, 87, 142, 148, 154, 178, 207, 250, 272, 323, 377, 381, 415, 508, 535, 560, 581, 638, 657, 676, 708, 759, 809, 827, 833, 845, 887, 892, 971, 982, 989, 1003, 1006, 1008, 1009, 1041, 1049, 1088, 1106, 1154, 1214, 1228, 1239, 1255, 1263, 1284, 1318, 1332, 1352, 1366, 1378, 1399, 1444, 1448, 1479, 1488, 1529, 1614, 1644, 1680, 1698, 1742, 3036, 3048, 3120, 3167, 3170, 3171, 3175, 3175, 3180, 3187, 3207, 3212, 3274
Zero-point energy: 6.122 eV
Entropy at 298.15 K (vibrations below 60 cm^-1 counted as 60): 510.9 J/(mol K)
Rotational constants (GHz): 0.803, 0.360, 0.290

28
C12H13NO2
C 2.555 1.352 -1.923
O 0.263 -2.851 3.670
O 1.225 -0.620 -1.473
N -2.126 3.079 -0.716
H -2.608 2.206 -2.511
H 1.298 -1.014 2.277
C -0.376 2.022 0.546
H 2.422 -0.422 -3.068
H -1.559 -4.190 2.620
C 0.787 -0.071 -0.238
C -1.336 3.009 0.358
C -1.254 -3.415 1.925
H 0.233 2.019 1.441
C 2.105 0.127 -2.193
C 0.501 -1.535 1.760
C -1.032 1.106 -1.552
H -0.935 -3.867 0.986
H 3.267 1.791 -2.601
H -0.641 -1.720 -0.008
C -0.133 -2.622 2.544
H -1.475 3.781 1.103
H 2.235 1.935 -1.074
C -1.963 2.135 -1.645
H -2.102 -2.765 1.708
C -0.215 1.047 -0.431
H 1.649 0.304 0.321
C 0.151 -1.199 0.516
H -0.936 0.378 -2.345